**Computed enthalpies of homolysis (gas phase, 298.15 K, from a machine-learned potential, ±2 kJ/mol)**

CC(=O)CCC=Cc1ccccc1

| bond | radicals formed | enthalpy of homolysis (kJ/mol) |
| --- | --- | --- |
| C-C | [CH2]C(C)=O + [CH2]C=Cc1ccccc1 | 272.2 |
| C-H | CC(=O)C[CH]C=Cc1ccccc1 + [H] | 339.7 |
| C-C | C[C]=O + [CH2]CC=Cc1ccccc1 | 351.2 |
| C-C | [CH3] + O=[C]CCC=Cc1ccccc1 | 353.0 |
| C-H | CC(=O)[CH]CC=Cc1ccccc1 + [H] | 385.2 |
| C-H | [CH2]C(=O)CCC=Cc1ccccc1 + [H] | 403.2 |
| C-C | [CH2]CC(C)=O + [CH]=Cc1ccccc1 | 422.1 |
| C-H | CC(=O)CCC=[C]c1ccccc1 + [H] | 435.0 |
| C-H | CC(=O)CC[C]=Cc1ccccc1 + [H] | 451.0 |
| C-H | CC(=O)CCC=Cc1c[c]ccc1 + [H] | 469.1 |
| C-H | CC(=O)CCC=Cc1[c]cccc1 + [H] | 470.3 |
| C-H | CC(=O)CCC=Cc1cc[c]cc1 + [H] | 471.2 |
| C-C | [CH]=CCCC(C)=O + [c]1ccccc1 | 485.6 |

O=C(O)CC1C=CNC=C1

| bond | radicals formed | enthalpy of homolysis (kJ/mol) |
| --- | --- | --- |
| C-C | [CH2]C(=O)O + [CH]1C=CNC=C1 | 244.6 |
| C-H | O=C(O)C[C]1C=CNC=C1 + [H] | 303.4 |
| N-H | O=C(O)CC1C=C[N]C=C1 + [H] | 343.1 |
| C-C | O=[C]O + [CH2]C1C=CNC=C1 | 393.9 |
| C-H | O=C(O)[CH]C1C=CNC=C1 + [H] | 395.5 |
| C-O | O=[C]CC1C=CNC=C1 + [OH] | 455.3 |
| O-H | [O]C(=O)CC1C=CNC=C1 + [H] | 457.6 |
| C-H | O=C(O)CC1C=[C]NC=C1 + [H] | 466.7 |
| C-H | O=C(O)CC1[C]=CNC=C1 + [H] | 473.5 |

CCCc1nncs1

| bond | radicals formed | enthalpy of homolysis (kJ/mol) |
| --- | --- | --- |
| C-C | [CH2]C + [CH2]c1nncs1 | 329.8 |
| C-H | CC[CH]c1nncs1 + [H] | 370.5 |
| C-C | [CH3] + [CH2]Cc1nncs1 | 377.7 |
| C-H | C[CH]Cc1nncs1 + [H] | 414.5 |
| C-H | [CH2]CCc1nncs1 + [H] | 425.0 |
| C-C | [CH2]CC + [c]1nncs1 | 448.7 |
| C-H | CCCc1nn[c]s1 + [H] | 474.2 |

CC(C)(C)C1COC(S(C)(=O)=O)C1

| bond | radicals formed | enthalpy of homolysis (kJ/mol) |
| --- | --- | --- |
| C-S | CC(C)(C)C1C[CH]OC1 + C[S](=O)=O | 289.4 |
| C-S | CC(C)(C)C1COC([S](=O)=O)C1 + [CH3] | 295.3 |
| C-C | C[C](C)C + CS(=O)(=O)C1C[CH]CO1 | 354.4 |
| C-C | [CH3] + C[C](C)C1COC(S(C)(=O)=O)C1 | 363.9 |
| C-H | CC(C)(C)C1[CH]OC(S(C)(=O)=O)C1 + [H] | 398.4 |
| C-H | CC(C)(C)C1CO[C](S(C)(=O)=O)C1 + [H] | 399.0 |
| C-H | CC(C)(C)[C]1COC(S(C)(=O)=O)C1 + [H] | 400.9 |
| C-H | CC(C)(C)C1[CH]C(S(C)(=O)=O)OC1 + [H] | 407.4 |
| C-H | [CH2]C(C)(C)C1COC(S(C)(=O)=O)C1 + [H] | 425.9 |
| C-H | [CH2]S(=O)(=O)C1CC(C(C)(C)C)CO1 + [H] | 437.7 |

NC1CCCC(Cc2ccccc2)C1

| bond | radicals formed | enthalpy of homolysis (kJ/mol) |
| --- | --- | --- |
| C-C | NC1C[CH]CCC1 + [CH2]c1ccccc1 | 323.9 |
| C-N | [NH2] + [CH]1CCCC(Cc2ccccc2)C1 | 363.1 |
| C-H | N[C]1CCCC(Cc2ccccc2)C1 + [H] | 381.1 |
| C-H | NC1CCCC([CH]c2ccccc2)C1 + [H] | 383.5 |
| C-H | NC1CCC[C](Cc2ccccc2)C1 + [H] | 407.9 |
| C-H | NC1C[CH]CC(Cc2ccccc2)C1 + [H] | 413.8 |
| C-H | NC1CC[CH]C(Cc2ccccc2)C1 + [H] | 417.5 |
| C-H | NC1[CH]CCC(Cc2ccccc2)C1 + [H] | 418.3 |
| C-H | NC1[CH]C(Cc2ccccc2)CCC1 + [H] | 418.3 |
| N-H | [NH]C1CCCC(Cc2ccccc2)C1 + [H] | 420.4 |
| C-C | [CH2]C1CCCC(N)C1 + [c]1ccccc1 | 433.1 |
| C-H | NC1CCCC(Cc2c[c]ccc2)C1 + [H] | 470.4 |
| C-H | NC1CCCC(Cc2[c]cccc2)C1 + [H] | 471.0 |
| C-H | NC1CCCC(Cc2cc[c]cc2)C1 + [H] | 472.1 |

O=C(CO)C(O)Cl

| bond | radicals formed | enthalpy of homolysis (kJ/mol) |
| --- | --- | --- |
| C-Cl | O=C([CH]O)CO + [Cl] | 277.2 |
| C-H | O=C([CH]O)C(O)Cl + [H] | 333.2 |
| C-C | O=[C]CO + O[CH]Cl | 341.1 |
| C-H | O=C(CO)[C](O)Cl + [H] | 343.6 |
| C-C | O=[C]C(O)Cl + [CH2]O | 357.8 |
| C-O | [CH2]C(=O)C(O)Cl + [OH] | 366.5 |
| C-O | O=C([CH]Cl)CO + [OH] | 368.4 |
| O-H | [O]C(Cl)C(=O)CO + [H] | 441.5 |
| O-H | [O]CC(=O)C(O)Cl + [H] | 450.1 |